# Computed bond strengths (gas phase, 298.15 K, ±0.02 eV)

## C#CCNC(=O)CC(=O)OC

bond	radicals formed	bond dissociation enthalpy (eV)
C-H	C#C[CH]NC(=O)CC(=O)OC + hydrogen atom ([H])	3.556
C-C	C#CCN[C]=O + [CH2]C(=O)OC	3.680
C-N	C#C[CH2] + COC(=O)CC([NH])=O	3.682
C-O	C#CCNC(=O)CC([O])=O + methyl radical ([CH3])	3.907
C-C	C#CCNC([CH2])=O + CO[C]=O	3.930
C-H	C#CCNC(=O)[CH]C(=O)OC + hydrogen atom ([H])	4.022
C-N	C#CC[NH] + COC(=O)C[C]=O	4.324
C-H	C#CCNC(=O)CC(=O)O[CH2] + hydrogen atom ([H])	4.336
C-O	C#CCNC(=O)C[C]=O + methoxy radical (C[O])	4.407
N-H	C#CC[N]C(=O)CC(=O)OC + hydrogen atom ([H])	4.749
C-C	[C]#C + [CH2]NC(=O)CC(=O)OC	5.013
C-H	[C]#CCNC(=O)CC(=O)OC + hydrogen atom ([H])	5.789

## C#CCc1cccc(CCO)c1

bond	radicals formed	bond dissociation enthalpy (eV)
C-C	C#CCc1cccc([CH2])c1 + [CH2]O	3.290
C-H	C#C[CH]c1cccc(CCO)c1 + hydrogen atom ([H])	3.444
C-H	C#CCc1cccc([CH]CO)c1 + hydrogen atom ([H])	3.923
C-C	C#C[CH2] + OCCc1c[c]ccc1	3.949
C-H	C#CCc1cccc(C[CH]O)c1 + hydrogen atom ([H])	4.133
C-O	C#CCc1cccc(C[CH2])c1 + hydroxyl radical ([OH])	4.175
C-C	C#CCc1c[c]ccc1 + [CH2]CO	4.515
O-H	C#CCc1cccc(CC[O])c1 + hydrogen atom ([H])	4.587
C-C	[C]#C + [CH2]c1cccc(CCO)c1	4.862
C-H	C#CCc1c[c]cc(CCO)c1 + hydrogen atom ([H])	4.883
C-H	C#CCc1[c]ccc(CCO)c1 + hydrogen atom ([H])	4.895
C-H	C#CCc1cc[c]c(CCO)c1 + hydrogen atom ([H])	4.897
C-H	C#CCc1[c]c(CCO)ccc1 + hydrogen atom ([H])	4.914
C-H	[C]#CCc1cccc(CCO)c1 + hydrogen atom ([H])	5.792

## CCCOC(=O)NCC(=O)OC

bond	radicals formed	bond dissociation enthalpy (eV)
C-H	CCCOC(=O)N[CH]C(=O)OC + hydrogen atom ([H])	3.622
C-C	[CH2]NC(=O)OCCC + CO[C]=O	3.773
C-C	ethyl radical ([CH2]C) + [CH2]OC(=O)NCC(=O)OC	3.850
C-O	CCCOC(=O)NCC([O])=O + methyl radical ([CH3])	3.857
C-O	[CH2]CC + COC(=O)CNC([O])=O	3.900
C-C	methyl radical ([CH3]) + [CH2]COC(=O)NCC(=O)OC	3.928
C-N	CCCOC([NH])=O + [CH2]C(=O)OC	3.977
C-H	CC[CH]OC(=O)NCC(=O)OC + hydrogen atom ([H])	4.244
C-H	C[CH]COC(=O)NCC(=O)OC + hydrogen atom ([H])	4.300
C-O	CCC[O] + COC(=O)CN[C]=O	4.307
C-H	[CH2]OC(=O)CNC(=O)OCCC + hydrogen atom ([H])	4.328
C-O	CCCOC(=O)NC[C]=O + methoxy radical (C[O])	4.375
C-N	CCCO[C]=O + COC(=O)C[NH]	4.380
C-H	[CH2]CCOC(=O)NCC(=O)OC + hydrogen atom ([H])	4.396
N-H	CCCOC(=O)[N]CC(=O)OC + hydrogen atom ([H])	4.740